**Conformers, calculated (gas phase, atoms numbered as in the SMILES, hydrogens last, machine-learned potential, ±0.1 kcal/mol)**

O=C[C@H]1O[C@H]1CCl

{"conformer": "1", "shape": "O1-C2-C3-O4 154°; O4-C5-C6-Cl7 159°", "delta_e_kcal_per_mol": 0.00}
{"conformer": "2", "shape": "O1-C2-C3-O4 -12°; O4-C5-C6-Cl7 157°", "delta_e_kcal_per_mol": 0.04}
{"conformer": "3", "shape": "O1-C2-C3-O4 162°; O4-C5-C6-Cl7 -85°", "delta_e_kcal_per_mol": 0.23}
{"conformer": "4", "shape": "O1-C2-C3-O4 176°; O4-C5-C6-Cl7 43°", "delta_e_kcal_per_mol": 2.24}

O=C[C@H]1O[C@H]1OC(F)(F)F

{"conformer": "1", "shape": "O1-C2-C3-O4 157°; O4-C5-O6-C7 -93°; C5-O6-C7-F8 179°", "delta_e_kcal_per_mol": 0.00}
{"conformer": "2", "shape": "O1-C2-C3-O4 154°; O4-C5-O6-C7 167°; C5-O6-C7-F8 179°", "delta_e_kcal_per_mol": 1.02}
{"conformer": "3", "shape": "O1-C2-C3-O4 -2°; O4-C5-O6-C7 -93°; C5-O6-C7-F8 -62°", "delta_e_kcal_per_mol": 3.28}